Isomers (computed, isolated molecules, 298.15 K)

C10H8N2O (±2 kJ/mol):

isomer	relative enthalpy (kJ/mol)
CC(=O)c1cccc2nnccc12	58
Oc1ccc(-c2ccccc2)nn1	33
c1ccc(Oc2ccncn2)cc1	0

C18H28FN3O (±4 kJ/mol):

isomer	relative enthalpy (kJ/mol)
CC(=O)N1C[C@]2(N(C)C)[C@H](C[C@H]1CF)C[C@H]1CCCC[C@@]12C#N	29
Cc1cc(C(=O)N[C@H]2CCNCC[C@@H](N)C2)ccc1[C@H](C)CF	0

C12H13NO2 (±3 kJ/mol):

isomer	relative enthalpy (kJ/mol)
C#CCc1cccc(OCC)c1C(N)=O	72
COc1ccc2cccc(N)c2c1OC	0

C12H20N2S (±1 kJ/mol):

isomer	relative enthalpy (kJ/mol)
N[C@@H]1CC[C@H](CCCc2cnsc2)CC1	4
N[C@@H]1CC[C@@H](CCCc2cnsc2)CC1	0

C10H16 (±0.8 kJ/mol):

isomer	relative enthalpy (kJ/mol)
C=C[C@H]1C=CCC[C@H]1CC	2
C=C[C@H]1C=CCC[C@@H]1CC	0

C5H11O4P (±1.9 kJ/mol):

isomer	relative enthalpy (kJ/mol)
C=CCOP(=O)(OC)OC	177
C[C@H]1CO[C@H](P(=O)(O)O)C1	105
CC(C)/C=C\OP(=O)(O)O	61
O=P(O)(O)OC1CCCC1	0